Conformers of CP(C)CC=C=CS (calculated, gas phase, atoms numbered as in the SMILES, hydrogens last, machine-learned potential, ±0.004 eV):

| conformer | shape | energy above the lowest (eV) |
| --- | --- | --- |
| 1 | C1-P2-C4-C5 176°; P2-C4-C5-C6 -108°; C6-C7-S8-H19 4° | 0.000 |
| 2 | C1-P2-C4-C5 51°; P2-C4-C5-C6 -105°; C6-C7-S8-H19 -3° | 0.003 |
| 3 | C1-P2-C4-C5 -75°; P2-C4-C5-C6 111°; C6-C7-S8-H19 -1° | 0.005 |
| 4 | C1-P2-C4-C5 -55°; P2-C4-C5-C6 102°; C6-C7-S8-H19 0° | 0.012 |
| 5 | C1-P2-C4-C5 -55°; P2-C4-C5-C6 102°; C6-C7-S8-H19 176° | 0.038 |